**Acidities (calculated, gas phase, 298.15 K, machine-learned potential, ±0.6 kcal/mol)**

**CC(=O)OC1CCN(Cc2ccccc2)C1**

ion formed: atom | deprotonation enthalpy (kcal/mol)
- [CH2-]C(=O)OC1CCN(Cc2ccccc2)C1: C | 368.6

**CSC1(C(=O)O)CNC(N(C)CC2CCCCC2)C1**

- CSC1(C(=O)[O-])CNC(N(C)CC2CCCCC2)C1: O | 332.0